**Bonds broken and formed, calculated (gas phase, 298.15 K, bond dissociation enthalpies in kcal/mol, ±0.5 kcal/mol)**

C#CCC=CC(=O)CC + CCl → C + C#CCC=CC(=O)CCCl: ΔH -4.0 kcal/mol
  broken: H-C in C#CCC=CC(=O)CC 101.5, C-Cl in CCl 83.6
  formed: H-C in C 104.7, C-Cl in C#CCC=CC(=O)CCCl 84.4

CC(C)(C)N1CCC(Cl)CC1 + Cl → CC(C)(C)Cl + ClC1CCNCC1: ΔH -2.2 kcal/mol
  broken: C-N in CC(C)(C)N1CCC(Cl)CC1 75.8, Cl-H in Cl 103.0
  formed: C-Cl in CC(C)(C)Cl 85.4, N-H in ClC1CCNCC1 95.6

C=C(O)CC + CCl → C=C(CC)OC + Cl: ΔH 2.4 kcal/mol
  broken: O-H in C=C(O)CC 85.4, C-Cl in CCl 83.6
  formed: O-C in C=C(CC)OC 63.6, H-Cl in Cl 103.0

C#CCC=CSC(Br)C=C + Cl → C#CCl + C=CC(Br)SC=CC: ΔH 15.9 kcal/mol
  broken: C-C in C#CCC=CSC(Br)C=C 107.5, Cl-H in Cl 103.0
  formed: C-Cl in C#CCl 109.6, C-H in C=CC(Br)SC=CC 85.0